Reaction thermochemistry, computed (gas phase, 298.15 K, ±3 kJ/mol)

reaction: type; reaction enthalpy (kJ/mol); ΔG (kJ/mol)
COC(=O)c1cc(OC(C)=O)on1 + chlorine, ClCl → CC(=O)Oc1cc(C(=O)OCCl)no1 + hydrogen chloride, Cl: chlorination of a saturated carbon; -115; -111
C=COC(C=CC1CCC1)c1ccc(C)cc1 + chlorine, ClCl → C=COC(C=CC1CCC1)c1ccc(CCl)cc1 + hydrogen chloride, Cl: chlorination of a saturated carbon; -113; -111
C#CN=CC=CCC + hydrogen, [H][H] → C#CN=CCCCC: hydrogenation of the C=C bond; -100; -66
OCc1cc2cccc(C3CC3)c2[nH]1 + chlorine, ClCl → OCc1cc2cccc(C3(Cl)CC3)c2[nH]1 + hydrogen chloride, Cl: chlorination of a saturated carbon; -124; -120
CC(C)CCCCCc1ccccc1 + nitric acid, O[N+](=O)[O-] → CC(C)CCCCCc1ccc([N+](=O)[O-])cc1 + water, O: nitration of the aromatic ring with nitric acid; -131; -120
CC(C)(C)CC(=O)c1cccc(Br)c1 + methane, C → CCC(C)(C)C + O=Cc1cccc(Br)c1: exchange of groups with methane; 36; 23
NCCC(F)CO + chlorine, ClCl → NCCC(F)(Cl)CO + hydrogen chloride, Cl: chlorination of a saturated carbon; -139; -135
COC(=O)C1CCN(C(=O)O)CC1 + water, O → methanol, CO + O=C(O)C1CCN(C(=O)O)CC1: hydrolysis of the C(=O)-O bond; 21; 16